Bonds broken and formed, computed (gas phase, 298.15 K, bond dissociation enthalpies in kJ/mol, ±2 kJ/mol):

CSc1ccncc1[N+](=O)[O-] + C (methane) -> CSc1ccncc1C + O=[NH+][O-]
Broken: C-N in CSc1ccncc1[N+](=O)[O-] 271.8, C-H in C (methane) 438.0
Formed: C-C in CSc1ccncc1C 423.1, N-H in O=[NH+][O-] 294.5
ΔH = 709.8 - 717.6 = -7.8 kJ/mol